Bond dissociation enthalpy by substituent, calculated (isolated molecules, 298.15 K, machine-learned potential, ±2 kJ/mol)

substituent: molecule, product, bond dissociation enthalpy (kJ/mol)
- H: 2-ethylthiophene (CCc1cccs1), C[CH]c1cccs1 + [H], 353
- methylsulfinyl: CS(=O)CCc1cccs1, CS(=O)C[CH]c1cccs1 + [H], 354
- methoxycarbonyl: COC(=O)CCc1cccs1, COC(=O)C[CH]c1cccs1 + [H], 357
- 4-nitrophenyl: O=[N+]([O-])c1ccc(CCc2cccs2)cc1, O=[N+]([O-])c1ccc(C[CH]c2cccs2)cc1 + [H], 360
- cyano: N#CCCc1cccs1, N#CC[CH]c1cccs1 + [H], 360
- acetoxy: CC(=O)OCCc1cccs1, CC(=O)OC[CH]c1cccs1 + [H], 360
- hydroxy: 2-(2-hydroxyethyl)thiophene (OCCc1cccs1), OC[CH]c1cccs1 + [H], 363
- trifluoromethoxy: FC(F)(F)OCCc1cccs1, FC(F)(F)OC[CH]c1cccs1 + [H], 363

- phenyl: OCCOCc1ccccc1, [O]CCO + [CH2]c1ccccc1, 309
- acetyl: CC(=O)COCCO, [CH2]C(C)=O + [O]CCO, 331
- mercapto: OCCOCS, [O]CCO + [CH2]S, 338
- cyclopropyl: OCCOCC1CC1, [O]CCO + [CH2]C1CC1, 351
- chloromethyl: OCCOCCCl, [O]CCO + [CH2]CCl, 357
- benzyl: OCCOCCc1ccccc1, [O]CCO + [CH2]Cc1ccccc1, 365
- tert-butyl: CC(C)(C)COCCO, [CH2]C(C)(C)C + [O]CCO, 367
- fluoro: OCCOCF, [O]CCO + [CH2]F, 395

- cyclopropyl: CN(C)c1cc(C2CC2)[nH]n1, CN(C)c1[c]c(C2CC2)[nH]n1 + [H], 500
- ethyl: CCc1cc(N(C)C)n[nH]1, CCc1[c]c(N(C)C)n[nH]1 + [H], 501
- benzyl: CN(C)c1cc(Cc2ccccc2)[nH]n1, CN(C)c1[c]c(Cc2ccccc2)[nH]n1 + [H], 501
- methyl: Cc1cc(N(C)C)n[nH]1, Cc1[c]c(N(C)C)n[nH]1 + [H], 501
- acetyl: CC(=O)c1cc(N(C)C)n[nH]1, CC(=O)c1[c]c(N(C)C)n[nH]1 + [H], 502
- amino: CN(C)c1cc(N)[nH]n1, CN(C)c1[c]c(N)[nH]n1 + [H], 502
- methoxy: COc1cc(N(C)C)n[nH]1, COc1[c]c(N(C)C)n[nH]1 + [H], 503
- chloro: CN(C)c1cc(Cl)[nH]n1, CN(C)c1[c]c(Cl)[nH]n1 + [H], 506